Reaction enthalpies from bond strengths, calculated (gas phase, 298.15 K, bond dissociation enthalpies in kJ/mol, from a machine-learned potential, ±2 kJ/mol)

COC(=O)C(=O)B(O)O + O (water) -> COO (methyl hydroperoxide) + O=CC(=O)B(O)O: ΔH 352.3 kJ/mol
  broken: O-C in COC(=O)C(=O)B(O)O 379.1, O-H in O (water) 496.4
  formed: O-O in COO (methyl hydroperoxide) 184.3, C-H in O=CC(=O)B(O)O 338.9